## Reaction thermochemistry (calculated, gas phase, 298.15 K, machine-learned potential, ±2 kJ/mol)

reaction: type | ΔH (kJ/mol) | ΔG (kJ/mol)
- [SiH3]CC=S + C (methane) ⇌ CC=S + C[SiH3]: exchange of groups with methane | 8 | 3
- [SiH3]CC=S + C (methane) ⇌ C=S + CC[SiH3]: exchange of groups with methane | 45 | 40
- CSC1CNC1=O + ClCl (chlorine) ⇌ CSC1C(=O)NC1Cl + Cl (hydrogen chloride): chlorination of a saturated carbon | -130 | -128
- CSC1CNC1=O + ClCl (chlorine) ⇌ CSC1(Cl)CNC1=O + Cl (hydrogen chloride): chlorination of a saturated carbon | -120 | -117
- CCCC(O)CCC + ClCl (chlorine) ⇌ CCCC(O)CC(C)Cl + Cl (hydrogen chloride): chlorination of a saturated carbon | -135 | -129
- CCCC(O)CCC ⇌ CCC=CCCC + O (water): loss of water | 42 | -6
- ClC1CC=CCC1 + O (water) ⇌ OC1CCC(Cl)CC1: addition of water to the C=C bond | -45 | 4
- ClC1CC=CCC1 + Br (hydrogen bromide) ⇌ ClC1CCC(Br)CC1: addition of hydrogen bromide to the C=C bond | -77 | -30
- O=C1CCCC1 (cyclopentanone) + CN (methylamine) ⇌ CN=C1CCCC1 + O (water): imine formation with methylamine | -2 | 0
- O=C1CCCC1 (cyclopentanone) + C#N (hydrogen cyanide) ⇌ N#CC1(O)CCCC1: addition of hydrogen cyanide to the carbonyl group | -40 | 3
- Sc1ccc(Cl)cn1 + ClCl (chlorine) ⇌ Sc1cc(Cl)c(Cl)cn1 + Cl (hydrogen chloride): chlorination of the aromatic ring | -114 | -111
- Sc1ccc(Cl)cn1 + O[N+](=O)[O-] (nitric acid) ⇌ O=[N+]([O-])c1cc(Cl)cnc1S + O (water): nitration of the aromatic ring with nitric acid | -106 | -98
- BrN1C=CNC=C1 + Br (hydrogen bromide) ⇌ BrC1CN(Br)C=CN1: addition of hydrogen bromide to the C=C bond | -29 | 20
- BrN1C=CNC=C1 + Cl (hydrogen chloride) ⇌ ClC1CNC=CN1Br: addition of hydrogen chloride to the C=C bond | -17 | 33
- O=CCC=CCBr + Cl (hydrogen chloride) ⇌ O=CCC=CCCl + Br (hydrogen bromide): exchange of bromine for chlorine | 11 | 11
- O=CCC=CCBr + ClCl (chlorine) ⇌ O=CCC=CC(Cl)Br + Cl (hydrogen chloride): chlorination of a saturated carbon | -107 | -104